Tautomers, calculated (gas phase, 298.15 K, from a machine-learned potential, ±2 kJ/mol)

tautomer A: tautomer B; ΔH (A to B) (kJ/mol); ΔG (A to B) (kJ/mol)
CC(=O)Nc1ccc(N(C)C)[nH]1: CC(=O)NC1=NC(N(C)C)=CC1; 11.3; 11.1
CC(=O)Nc1ccc(N(C)C)[nH]1: CC(O)=NC1=CCC(N(C)C)=N1; 28.1; 29.2
CC(=O)Nc1ccc(N(C)C)[nH]1: C=C(O)NC1=CCC(N(C)C)=N1; 94.1; 94.4
CC(=O)Nc1ccc(N(C)C)[nH]1: CC(O)=NC1=NC(N(C)C)=CC1; 33.7; 37.2
CC(=O)Nc1ccc(O)[nH]1: CC(=O)NC1=CCC(O)=N1; -2.8; -0.6
CC(=O)Nc1ccc(O)[nH]1: C=C(O)Nc1ccc(O)[nH]1; 108.0; 108.8
CC(=O)Nc1ccc(O)[nH]1: CC(O)=NC1=NC(O)=CC1; 31.6; 36.7
CC(=O)Nc1ccc(O)[nH]1: CC(=O)N=C1CC=C(O)N1; 22.5; 25.8
CC(=O)Nc1ccc(S(C)(=O)=O)[nH]1: CC(O)=NC1=CCC(S(C)(=O)=O)=N1; 98.0; 100.2
CC(=O)Nc1ccc(S(C)(=O)=O)[nH]1: CC(=O)NC1=CCC(S(C)(=O)=O)=N1; 62.6; 61.2
CC(=O)Nc1ccc(S(C)(=O)=O)[nH]1: C=C(O)N=C1CC=C(S(C)(=O)=O)N1; 147.7; 150.2
CC(=O)Nc1ccc(S(C)(=O)=O)[nH]1: CC(=O)N=C1CCC(S(C)(=O)=O)=N1; 86.2; 83.2
CC(=O)Nc1ccc([N+](=O)[O-])[nH]1: C=C(O)Nc1ccc([N+](=O)[O-])[nH]1; 110.3; 111.3
CC(=O)Nc1ccc([N+](=O)[O-])[nH]1: C=C(O)NC1=CCC([N+](=O)[O-])=N1; 172.7; 172.7
CC(=O)Nc1ccc([N+](=O)[O-])[nH]1: C=C(O)N=C1CC=C([N+](=O)[O-])N1; 150.6; 151.7
CC(=O)Nc1ccc([N+](=O)[O-])[nH]1: CC(=O)N=C1CCC([N+](=O)[O-])=N1; 102.9; 99.8
CC(=O)Oc1ccc(C(=O)O)[nH]1: CC(=O)OC1=NC(=C(O)O)C=C1; 92.9; 93.5
CC(=O)Oc1ccc(C(=O)O)[nH]1: C=C(O)OC1=NC(=C(O)O)C=C1; 182.0; 186.3
CC(=O)Oc1ccc(C(=O)O)[nH]1: C=C(O)Oc1ccc(C(=O)O)[nH]1; 113.5; 114.3
CC(=O)Oc1ccc(C(=O)O)[nH]1: CC(=O)OC1=NC(C(=O)O)C=C1; 67.1; 67.1
CC(=O)Oc1ccc(CN)[nH]1: C=C(O)Oc1ccc(CN)[nH]1; 110.1; 113.2
CC(=O)Oc1ccc(N)[nH]1: C=C(O)OC1=CCC(=N)N1; 125.9; 130.9
CC(=O)Oc1ccc(N)[nH]1: CC(=O)OC1=CCC(=N)N1; 21.9; 25.0
CC(=O)Oc1ccc(N)[nH]1: C=C(O)Oc1ccc(N)[nH]1; 111.7; 114.1
CC(=O)Oc1ccc(N)[nH]1: CC(=O)OC1=CCC(N)=N1; 3.0; 6.4
CC(=O)Oc1ccc(S)[nH]1: C=C(O)OC1=NC(S)=CC1; 123.5; 128.0
CC(=O)Oc1ccc(S)[nH]1: C=C(O)Oc1ccc(S)[nH]1; 113.9; 116.5
CC(=O)Oc1ccc(S)[nH]1: CC(=O)OC1=CCC(S)=N1; 37.7; 38.5
CC(=O)Oc1ccc(S)[nH]1: CC(=O)OC1=NC(S)=CC1; 40.6; 39.0
CC(=O)c1ccc(-c2ccccc2)[nH]1: CC(O)=C1C=CC(c2ccccc2)=N1; 57.3; 60.7
CC(=O)c1ccc(-c2ccccc2)[nH]1: C=C(O)C1=CCC(c2ccccc2)=N1; 116.0; 119.5
CC(=O)c1ccc(-c2ccccc2)[nH]1: C=C(O)c1ccc(-c2ccccc2)[nH]1; 65.1; 67.8
CC(=O)c1ccc(-c2ccccc2)[nH]1: CC(=O)C1C=CC(c2ccccc2)=N1; 86.4; 87.7
CC(=O)c1ccc(C(=O)O)[nH]1: C=C(O)C1=NC(=C(O)O)C=C1; 150.8; 155.1
CC(=O)c1ccc(C(=O)O)[nH]1: C=C(O)c1ccc(C(=O)O)[nH]1; 56.5; 59.1
CC(=O)c1ccc(C(=O)O)[nH]1: C=C(O)C1=NC(C(=O)O)C=C1; 133.3; 137.1
CC(=O)c1ccc(C(=O)O)[nH]1: CC(=O)C1=CCC(C(=O)O)=N1; 95.7; 95.9
CC(=O)c1ccc(C(F)(F)F)[nH]1: CC(=O)C1C=CC(C(F)(F)F)=N1; 93.7; 94.0
CC(=O)c1ccc(C(F)(F)F)[nH]1: C=C(O)C1=CCC(C(F)(F)F)=N1; 124.8; 127.2
CC(=O)c1ccc(C(F)(F)F)[nH]1: CC(=O)C1=CCC(C(F)(F)F)=N1; 85.6; 85.3
CC(=O)c1ccc(C(F)(F)F)[nH]1: C=C(O)c1ccc(C(F)(F)F)[nH]1; 59.5; 61.9
CC(=O)c1ccc(C(N)=O)[nH]1: CC(=O)C1=CCC(C(N)=O)=N1; 81.3; 83.3
CC(=O)c1ccc(C(N)=O)[nH]1: CC(=O)C1=NC(C(N)=O)C=C1; 90.7; 93.0
CC(=O)c1ccc(C(N)=O)[nH]1: C=C(O)C1=NC(C(=N)O)C=C1; 171.8; 179.6
CC(=O)c1ccc(C(N)=O)[nH]1: CC(=O)c1ccc(C(=N)O)[nH]1; 51.1; 55.2